# Calculated tautomeric equilibria (isolated molecules, 298.15 K, ±0.5 kcal/mol)

| tautomer A | tautomer B | ΔH (A to B) (kcal/mol) | ΔG (A to B) (kcal/mol) | B at equilibrium (%) |
| --- | --- | --- | --- | --- |
| CSCCCCOC(C)=O | C=C(O)OCCCCSC | 25.9 | 25.7 | <1 |